## Bonds broken and formed (calculated, gas phase, 298.15 K, bond dissociation enthalpies in kcal/mol, machine-learned potential, ±0.7 kcal/mol)

CC(C)CNS(=O)(=O)c1cccc(C(C)(C)C)c1 + Cl → CC(C)(C)c1cccc(S(=O)(=O)NCCl)c1 + CCC; broken C-C in CC(C)CNS(=O)(=O)c1cccc(C(C)(C)C)c1 84.3, Cl-H in Cl 103.0; formed C-Cl in CC(C)(C)c1cccc(S(=O)(=O)NCCl)c1 80.8, C-H in CCC 98.4; ΔH 187.3 - 179.2 = 8.1 kcal/mol